# Electron affinities of radicals, calculated (isolated molecules, 298.15 K, ±2 kJ/mol)

radical: anion | electron affinity (kJ/mol)
- CC(=O)Oc1ccc(C[NH])nc1: CC(=O)Oc1ccc(C[NH-])nc1 | 106.5
- CC(=O)Oc1ccc(C[NH])cn1: CC(=O)Oc1ccc(C[NH-])cn1 | 129.8
- [CH2]C(=O)Oc1ccc(CN)cn1: [CH2-]C(=O)Oc1ccc(CN)cn1 | 224.6
- [CH2]C(=O)Oc1ccc(Cc2ccccc2)nc1: [CH2-]C(=O)Oc1ccc(Cc2ccccc2)nc1 | 230.1
- [CH2]C(=O)Oc1ccc(CN)nc1: [CH2-]C(=O)Oc1ccc(CN)nc1 | 233.5
- [CH2]C(=O)Oc1ccc(Cl)cn1: [CH2-]C(=O)Oc1ccc(Cl)cn1 | 238.8